Calculated bond lengths and angles of CC(=O)OC[C@@](N)(C#N)S(C)(=O)=O (isolated molecules, atoms numbered as in the SMILES, hydrogens last):

bond: length (Å)
- C1-C2: 1.492
- C2=O3: 1.202
- C2-O4: 1.361
- O4-C5: 1.418
- C5-C6: 1.534
- C6-N7: 1.437
- C6-C8: 1.467
- C8#N9: 1.156
- C6-S10: 1.854
- S10-C11: 1.761
- S10=O12: 1.435
- S10=O13: 1.433

angle: value (degrees)
- C1-C2-O3: 126.3
- C1-C2-O4: 110.5
- O3-C2-O4: 123.2
- C2-O4-C5: 116.3
- O4-C5-C6: 110.2
- C5-C6-N7: 110.1
- C5-C6-C8: 107.5
- C5-C6-S10: 113.7
- N7-C6-C8: 111.1
- N7-C6-S10: 107.8
- C8-C6-S10: 106.7
- C6-C8-N9: 176.2
- C6-S10-C11: 106.4
- C6-S10-O12: 106.3